# Computed bond strengths (isolated molecules, 298.15 K, from a machine-learned potential, ±2 kJ/mol)

## CS(=O)(=O)C1CCCC1[N+](=O)[O-]

bond: radicals formed; bond dissociation enthalpy (kJ/mol)
C-N: CS(=O)(=O)C1[CH]CCC1 + O=[N+][O-]; 248.9
C-S: C[S](=O)=O + O=[N+]([O-])C1[CH]CCC1; 289.6
C-S: methyl radical ([CH3]) + O=[N+]([O-])C1CCCC1[S](=O)=O; 307.9
C-H: CS(=O)(=O)C1CCC[C]1[N+](=O)[O-] + hydrogen atom ([H]); 387.6
C-H: CS(=O)(=O)[C]1CCCC1[N+](=O)[O-] + hydrogen atom ([H]); 405.4
C-H: CS(=O)(=O)C1[CH]CCC1[N+](=O)[O-] + hydrogen atom ([H]); 408.5
C-H: CS(=O)(=O)C1C[CH]CC1[N+](=O)[O-] + hydrogen atom ([H]); 412.5
C-H: CS(=O)(=O)C1CC[CH]C1[N+](=O)[O-] + hydrogen atom ([H]); 413.3
C-H: [CH2]S(=O)(=O)C1CCCC1[N+](=O)[O-] + hydrogen atom ([H]); 436.7

## CS(=O)(=O)OC1CCCC1

C-S: methyl radical ([CH3]) + O=[S](=O)OC1CCCC1; 327.3
O-S: C[S](=O)=O + [O]C1CCCC1; 341.0
C-O: CS([O])(=O)=O + [CH]1CCCC1; 367.0
C-H: CS(=O)(=O)OC1C[CH]CC1 + hydrogen atom ([H]); 405.0
C-H: CS(=O)(=O)OC1[CH]CCC1 + hydrogen atom ([H]); 407.4
C-H: CS(=O)(=O)O[C]1CCCC1 + hydrogen atom ([H]); 413.0
C-H: [CH2]S(=O)(=O)OC1CCCC1 + hydrogen atom ([H]); 440.1

## CS(=O)(=O)OC1CCCC1Cl

C-S: methyl radical ([CH3]) + O=[S](=O)OC1CCCC1Cl; 328.4
O-S: C[S](=O)=O + [O]C1CCCC1Cl; 337.6
C-Cl: CS(=O)(=O)OC1[CH]CCC1 + chlorine atom ([Cl]); 345.9
C-O: CS([O])(=O)=O + ClC1[CH]CCC1; 356.9
C-H: CS(=O)(=O)OC1CCC[C]1Cl + hydrogen atom ([H]); 398.2
C-H: CS(=O)(=O)OC1CC[CH]C1Cl + hydrogen atom ([H]); 404.1
C-H: CS(=O)(=O)O[C]1CCCC1Cl + hydrogen atom ([H]); 406.2
C-H: CS(=O)(=O)OC1C[CH]CC1Cl + hydrogen atom ([H]); 408.0
C-H: CS(=O)(=O)OC1[CH]CCC1Cl + hydrogen atom ([H]); 409.4
C-H: [CH2]S(=O)(=O)OC1CCCC1Cl + hydrogen atom ([H]); 440.0

## CSC1CCCC1C

C-S: C[S] + CC1[CH]CCC1; 294.8
C-S: methyl radical ([CH3]) + CC1CCCC1[S]; 306.7
C-C: CSC1[CH]CCC1 + methyl radical ([CH3]); 361.3
C-H: CS[C]1CCCC1C + hydrogen atom ([H]); 378.8
C-H: [CH2]SC1CCCC1C + hydrogen atom ([H]); 390.4
C-H: CSC1CCC[C]1C + hydrogen atom ([H]); 391.1
C-H: CSC1[CH]CCC1C + hydrogen atom ([H]); 400.3
C-H: CSC1C[CH]CC1C + hydrogen atom ([H]); 404.5
C-H: CSC1CC[CH]C1C + hydrogen atom ([H]); 408.5
C-H: [CH2]C1CCCC1SC + hydrogen atom ([H]); 426.3

## CSC1CCCC1C(C)(C)C

C-S: C[S] + CC(C)(C)C1[CH]CCC1; 295.0
C-S: methyl radical ([CH3]) + CC(C)(C)C1CCCC1[S]; 308.4
C-C: CSC1[CH]CCC1 + tert-butyl radical (C[C](C)C); 346.1
C-C: CSC1CCCC1[C](C)C + methyl radical ([CH3]); 363.9
C-H: CS[C]1CCCC1C(C)(C)C + hydrogen atom ([H]); 383.3
C-H: [CH2]SC1CCCC1C(C)(C)C + hydrogen atom ([H]); 390.0
C-H: CSC1CCC[C]1C(C)(C)C + hydrogen atom ([H]); 391.4
C-H: CSC1CC[CH]C1C(C)(C)C + hydrogen atom ([H]); 406.7
C-H: CSC1[CH]CCC1C(C)(C)C + hydrogen atom ([H]); 407.8
C-H: CSC1C[CH]CC1C(C)(C)C + hydrogen atom ([H]); 417.4
C-H: [CH2]C(C)(C)C1CCCC1SC + hydrogen atom ([H]); 424.9

## CSC1CCCC1C(C)=O

C-S: C[S] + CC(=O)C1[CH]CCC1; 297.1
C-S: methyl radical ([CH3]) + CC(=O)C1CCCC1[S]; 309.7
C-C: CSC1[CH]CCC1 + acetyl radical (C[C]=O); 337.4
C-C: CSC1CCCC1[C]=O + methyl radical ([CH3]); 353.1
C-H: CSC1CCC[C]1C(C)=O + hydrogen atom ([H]); 368.7
C-H: CS[C]1CCCC1C(C)=O + hydrogen atom ([H]); 375.0
C-H: [CH2]SC1CCCC1C(C)=O + hydrogen atom ([H]); 391.1
C-H: [CH2]C(=O)C1CCCC1SC + hydrogen atom ([H]); 403.3
C-H: CSC1[CH]CCC1C(C)=O + hydrogen atom ([H]); 403.5
C-H: CSC1CC[CH]C1C(C)=O + hydrogen atom ([H]); 404.8
C-H: CSC1C[CH]CC1C(C)=O + hydrogen atom ([H]); 411.8